Calculated reaction thermochemistry (gas phase, 298.15 K, ±3 kJ/mol):

reaction	type	ΔH (kJ/mol)
C=CCNC1CC=CCC1Cl -> C=CCNC=CCl + 1,3-butadiene (C=CC=C)	reverse of the Diels-Alder reaction with 1,3-butadiene	155
ClC=CNCC(Br)CBr -> C=CCNC=CCl + bromine (BrBr)	reverse of the addition of bromine to the C=C bond	123
CCCNC=CCl -> C=CCNC=CCl + hydrogen ([H][H])	reverse of the hydrogenation of the C=C bond	127
C=CC(Cl)NC=CCl + hydrogen chloride (Cl) -> C=CCNC=CCl + chlorine (ClCl)	reverse of the chlorination of a saturated carbon	136
ClC=CNCC1CC=CCC1 -> C=CCNC=CCl + 1,3-butadiene (C=CC=C)	reverse of the Diels-Alder reaction with 1,3-butadiene	168
C=CCNC(Cl)CCl -> C=CCNC=CCl + hydrogen chloride (Cl)	reverse of the addition of hydrogen chloride to the C=C bond	57
ethylene (C=C) + CCNC=CCl -> C=CCNC=CCl + methane (C)	reverse of the exchange of groups with methane	-21
C=CCNC(O)CCl -> C=CCNC=CCl + water (O)	reverse of the addition of water to the C=C bond	42
CCc1cccc(OC(Cl)OC(C)=O)c1 + hydrogen chloride (Cl) -> CCc1cccc(OCOC(C)=O)c1 + chlorine (ClCl)	reverse of the chlorination of a saturated carbon	121
ethane (CC) + CCc1cccc(OCOC=O)c1 -> CCc1cccc(OCOC(C)=O)c1 + methane (C)	reverse of the exchange of groups with methane	-44
CCc1cc(OCOC(C)=O)cc([N+](=O)[O-])c1 + water (O) -> CCc1cccc(OCOC(C)=O)c1 + nitric acid (O[N+](=O)[O-])	reverse of the nitration of the aromatic ring with nitric acid	130
CCc1ccc([N+](=O)[O-])c(OCOC(C)=O)c1 + water (O) -> CCc1cccc(OCOC(C)=O)c1 + nitric acid (O[N+](=O)[O-])	reverse of the nitration of the aromatic ring with nitric acid	103
acetic acid (CC(=O)O) + CCc1cccc(OCO)c1 -> CCc1cccc(OCOC(C)=O)c1 + water (O)	reverse of the hydrolysis of the C(=O)-O bond	-3
CCc1cccc(OCOC(C)=O)c1Cl + hydrogen chloride (Cl) -> CCc1cccc(OCOC(C)=O)c1 + chlorine (ClCl)	reverse of the chlorination of the aromatic ring	116
CC(=O)OCOc1cccc(C(C)Cl)c1 + hydrogen chloride (Cl) -> CCc1cccc(OCOC(C)=O)c1 + chlorine (ClCl)	reverse of the chlorination of a saturated carbon	125
CCc1cc(OCOC(C)=O)ccc1Cl + hydrogen chloride (Cl) -> CCc1cccc(OCOC(C)=O)c1 + chlorine (ClCl)	reverse of the chlorination of the aromatic ring	123
COCCC(Br)C(=O)CCO -> COCC=CC(=O)CCO + hydrogen bromide (Br)	reverse of the addition of hydrogen bromide to the C=C bond	53
COCC=CC(O)(C#N)CCO -> COCC=CC(=O)CCO + hydrogen cyanide (C#N)	reverse of the addition of hydrogen cyanide to the carbonyl group	31
COCC(Br)CC(=O)CCO -> COCC=CC(=O)CCO + hydrogen bromide (Br)	reverse of the addition of hydrogen bromide to the C=C bond	68
COCCC(O)C(=O)CCO -> COCC=CC(=O)CCO + water (O)	reverse of the addition of water to the C=C bond	53
COCCCC(=O)CCO -> COCC=CC(=O)CCO + hydrogen ([H][H])	reverse of the hydrogenation of the C=C bond	120
COCC(O)CC(=O)CCO -> COCC=CC(=O)CCO + water (O)	reverse of the addition of water to the C=C bond	48
COCCC(Cl)C(=O)CCO -> COCC=CC(=O)CCO + hydrogen chloride (Cl)	reverse of the addition of hydrogen chloride to the C=C bond	49
CCC(=O)C=CCOC + methanol (CO) -> COCC=CC(=O)CCO + methane (C)	reverse of the exchange of groups with methane	-32
O=[N+]([O-])c1ccc(O)c2[nH]c(O)cc12 + water (O) -> Oc1cc2cccc(O)c2[nH]1 + nitric acid (O[N+](=O)[O-])	reverse of the nitration of the aromatic ring with nitric acid	140
Oc1[nH]c2c(O)cccc2c1Cl + hydrogen chloride (Cl) -> Oc1cc2cccc(O)c2[nH]1 + chlorine (ClCl)	reverse of the chlorination of the aromatic ring	118
Oc1cc2c(Cl)ccc(O)c2[nH]1 + hydrogen chloride (Cl) -> Oc1cc2cccc(O)c2[nH]1 + chlorine (ClCl)	reverse of the chlorination of the aromatic ring	126
O=[N+]([O-])c1ccc2cc(O)[nH]c2c1O + water (O) -> Oc1cc2cccc(O)c2[nH]1 + nitric acid (O[N+](=O)[O-])	reverse of the nitration of the aromatic ring with nitric acid	156
CC(C)CC=NCC=O + hydrogen ([H][H]) -> CC(C)CC=NCCO	reverse of the loss of hydrogen from the alcohol	-83
isobutane (CC(C)C) + CC=NCCO -> CC(C)CC=NCCO + methane (C)	reverse of the exchange of groups with methane	-10
CC(CCl)CC=NCCO + hydrogen chloride (Cl) -> CC(C)CC=NCCO + chlorine (ClCl)	reverse of the chlorination of a saturated carbon	120
CC(C)CCNCCO -> CC(C)CC=NCCO + hydrogen ([H][H])	reverse of the hydrogenation of the C=N bond	80
C=CN=CCC(C)C + water (O) -> CC(C)CC=NCCO	reverse of the loss of water	-28
CC(C)CC=NC(Cl)CO + hydrogen chloride (Cl) -> CC(C)CC=NCCO + chlorine (ClCl)	reverse of the chlorination of a saturated carbon	128
propane (CCC) + CCC=NCCO -> CC(C)CC=NCCO + methane (C)	reverse of the exchange of groups with methane	-18
CN1CCC(c2cccc([N+](=O)[O-])c2)CC1=O + water (O) -> CN1CCC(c2ccccc2)CC1=O + nitric acid (O[N+](=O)[O-])	reverse of the nitration of the aromatic ring with nitric acid	128
CN1CCC(c2ccccc2[N+](=O)[O-])CC1=O + water (O) -> CN1CCC(c2ccccc2)CC1=O + nitric acid (O[N+](=O)[O-])	reverse of the nitration of the aromatic ring with nitric acid	117
CN1CCC(Cl)(c2ccccc2)CC1=O + hydrogen chloride (Cl) -> CN1CCC(c2ccccc2)CC1=O + chlorine (ClCl)	reverse of the chlorination of a saturated carbon	132
CN1CCC(c2ccccc2Cl)CC1=O + hydrogen chloride (Cl) -> CN1CCC(c2ccccc2)CC1=O + chlorine (ClCl)	reverse of the chlorination of the aromatic ring	121
CN1C(=O)CC(c2ccccc2)CC1Cl + hydrogen chloride (Cl) -> CN1CCC(c2ccccc2)CC1=O + chlorine (ClCl)	reverse of the chlorination of a saturated carbon	140
CN1CCC(c2ccc(Cl)cc2)CC1=O + hydrogen chloride (Cl) -> CN1CCC(c2ccccc2)CC1=O + chlorine (ClCl)	reverse of the chlorination of the aromatic ring	123
ClC1OCC2SCC2O1 + hydrogen chloride (Cl) -> C1OCC2SCC2O1 + chlorine (ClCl)	reverse of the chlorination of a saturated carbon	140
ClC12CSC1COCO2 + hydrogen chloride (Cl) -> C1OCC2SCC2O1 + chlorine (ClCl)	reverse of the chlorination of a saturated carbon	143
O=S1CC2OCOCC21 + water (O) -> C1OCC2SCC2O1 + hydrogen peroxide (OO)	reverse of the oxidation of the sulfur atom with hydrogen peroxide	212
CC(Cl)BCOc1ccccc1 + hydrogen chloride (Cl) -> CCBCOc1ccccc1 + chlorine (ClCl)	reverse of the chlorination of a saturated carbon	131
CCBCOc1cccc(Cl)c1 + hydrogen chloride (Cl) -> CCBCOc1ccccc1 + chlorine (ClCl)	reverse of the chlorination of the aromatic ring	123
CCBCOc1cccc([N+](=O)[O-])c1 + water (O) -> CCBCOc1ccccc1 + nitric acid (O[N+](=O)[O-])	reverse of the nitration of the aromatic ring with nitric acid	130
CCBCOc1ccc(Cl)cc1 + hydrogen chloride (Cl) -> CCBCOc1ccccc1 + chlorine (ClCl)	reverse of the chlorination of the aromatic ring	122
CCBCOc1ccccc1[N+](=O)[O-] + water (O) -> CCBCOc1ccccc1 + nitric acid (O[N+](=O)[O-])	reverse of the nitration of the aromatic ring with nitric acid	103
ClCCBCOc1ccccc1 + hydrogen chloride (Cl) -> CCBCOc1ccccc1 + chlorine (ClCl)	reverse of the chlorination of a saturated carbon	123